**Computed bond lengths and angles (gas phase, atoms numbered as in the SMILES, hydrogens last)**

C[C@@H](c1ccccn1)c1cccc(Br)c1NN

bond,length (Å)
C1-C2,1.532
C2-C3,1.516
C3:C4,1.395
C4:C5,1.387
C5:C6,1.389
C6:C7,1.388
C7:N8,1.337
C2-C9,1.513
C9:C10,1.392
C10:C11,1.390
C11:C12,1.386
C12:C13,1.387
C13-Br14,1.897
C13:C15,1.401
C15-N16,1.406
N16-N17,1.429
N8:C3,1.338
C15:C9,1.412

angle,value (degrees)
C1-C2-C3,108.7
C1-C2-C9,113.1
C3-C2-C9,113.5
C2-C3-C4,121.9
C2-C3-N8,115.8
C4-C3-N8,122.2
C3-C4-C5,119.1
C4-C5-C6,118.8
C5-C6-C7,118.1
C6-C7-N8,123.6
C7-N8-C3,118.1
C2-C9-C10,121.2
C2-C9-C15,119.7
C10-C9-C15,119.1

CO[C@@]12CNCC[C@@H]1CC[C@@H]1[C@@H](Cl)CCCN[C@@H]12

bond,length (Å)
C1-O2,1.414
O2-C3,1.434
C3-C4,1.537
C4-N5,1.461
N5-C6,1.460
C6-C7,1.519
C7-C8,1.528
C8-C9,1.528
C9-C10,1.524
C10-C11,1.529
C11-C12,1.527
C12-Cl13,1.812
C12-C14,1.523
C14-C15,1.528
C15-C16,1.532
C16-N17,1.460
N17-C18,1.463
C8-C3,1.536
C18-C11,1.530
C18-C3,1.547

angle,value (degrees)
C1-O2-C3,118.0
O2-C3-C4,108.3
O2-C3-C8,102.7
O2-C3-C18,109.1
C4-C3-C8,109.4
C4-C3-C18,112.8
C8-C3-C18,113.9
C3-C4-N5,111.9
C4-N5-C6,111.8
N5-C6-C7,108.8
C6-C7-C8,110.4
C7-C8-C9,112.9
C7-C8-C3,112.5
C9-C8-C3,111.1

C#CCCC[N+](=O)[O-]

bond,length (Å)
C1#C2,1.205
C2-C3,1.462
C3-C4,1.531
C4-C5,1.510
C5-N6,1.502
N6=O7,1.219
N6-O8,1.222

angle,value (degrees)
C1-C2-C3,177.5
C2-C3-C4,112.1
C3-C4-C5,113.2
C4-C5-N6,112.5
C5-N6-O7,116.6
C5-N6-O8,118.2
O7-N6-O8,125.2